Computed bond dissociation enthalpies (isolated molecules, 298.15 K, ±0.4 kcal/mol)

FCc1ccco1:

bond: radicals formed | bond dissociation enthalpy (kcal/mol)
C-F: [F] + [CH2]c1ccco1 | 93.9
C-C: [CH2]F + [c]1ccco1 | 110.6
C-H: F[CH]c1ccco1 + [H] | 86.1
C-H: FCc1[c]cco1 + [H] | 121.0
C-H: FCc1c[c]co1 + [H] | 119.9
C-H: FCc1cc[c]o1 + [H] | 118.5

Fc1ccc(S)o1:

C-F: [F] + Sc1cc[c]o1 | 130.2
C-S: Fc1cc[c]o1 + [SH] | 96.0
C-H: Fc1[c]cc(S)o1 + [H] | 121.8
C-H: Fc1c[c]c(S)o1 + [H] | 120.3
S-H: Fc1ccc([S])o1 + [H] | 71.7